Geometry and vibrations of C#C[C@H]1CC[C@@](C#CCCO)([C@@H](C)c2cccnn2)O1, C16H18N2O2 (computed, isolated molecules, Å, at the energy minimum):

Harmonic vibrations (cm^-1): 22, 32, 44, 62, 64, 73, 89, 119, 141, 149, 178, 221, 224, 243, 250, 282, 298, 314, 328, 369, 378, 405, 467, 479, 490, 513, 542, 546, 563, 590, 626, 641, 644, 676, 681, 758, 767, 791, 823, 839, 862, 885, 913, 958, 960, 970, 1005, 1011, 1013, 1035, 1048, 1057, 1066, 1070, 1092, 1098, 1103, 1111, 1134, 1153, 1182, 1191, 1202, 1214, 1235, 1254, 1276, 1283, 1309, 1324, 1335, 1345, 1355, 1364, 1398, 1408, 1413, 1422, 1436, 1468, 1474, 1489, 1499, 1508, 1515, 1518, 1603, 1629, 2182, 2302, 3002, 3033, 3041, 3049, 3072, 3073, 3083, 3084, 3094, 3121, 3127, 3135, 3140, 3194, 3209, 3224, 3463, 3742
Zero-point energy: 815 kJ/mol
Entropy at 298.15 K (vibrations below 60 cm^-1 counted as 60): 600.1 J/(mol K)
Rotational constants (GHz): 0.498, 0.251, 0.209

38
C16H18N2O2
H 0.195 -5.209 -3.100
O 0.353 -1.440 -0.788
C -1.089 1.856 3.688
C 0.464 -0.152 1.215
H -2.204 2.335 2.150
H 1.044 -2.994 0.384
C -2.990 0.939 -1.459
C 1.168 -2.597 -0.630
H -0.365 2.565 3.282
C 0.466 -4.460 -2.398
H 2.764 -1.915 -1.880
H 3.154 0.025 -0.490
H 3.340 -2.749 -0.426
C -0.514 0.438 3.626
C 1.015 -0.346 -0.132
N -2.286 2.591 0.122
H 2.802 -0.875 0.980
H -1.396 -0.227 -2.310
H 0.286 0.348 4.364
C 2.587 -2.068 -0.816
H -1.258 2.104 4.736
C 2.517 -0.744 -0.061
C -3.245 1.954 -0.539
H -1.301 -0.262 3.909
H 1.072 1.678 -2.977
H 0.773 -0.064 -2.922
C -1.677 0.579 -1.651
O -2.330 1.955 3.027
C 0.011 0.089 2.308
C 0.764 -3.610 -1.598
C -0.703 1.276 -0.926
H -3.800 0.447 -1.976
C 1.263 0.765 -2.415
H 1.287 1.734 -0.487
H -4.251 2.271 -0.304
C 0.759 0.919 -0.985
H 2.336 0.581 -2.436
N -1.010 2.262 -0.084